# Computed isomers (gas phase, 298.15 K)

## C8H15NO (±0.2 kcal/mol)

isomer: enthalpy above the lowest of these (kcal/mol)
- NC/C(=C\CCO)C1CC1: 0.0
- NC/C(=C/CCO)C1CC1: 2.2

## C13H21ClN4O3 (±0.3 kcal/mol)

- C#C[C@]12CC[C@H](C=O)N[C@]1(NN)[C@H](Cl)C[C@H](NO)C[C@H]2O: 1.7
- C#C[C@]12CC[C@H](C=O)N[C@]1(NN)[C@H](Cl)C[C@H](NO)C[C@@H]2O: 2.5
- C#C[C@]12CC[C@H](C=O)N[C@]1(NN)[C@H](Cl)C[C@@H](NO)C[C@@H]2O: 2.4
- C#C[C@]12CC[C@H](C=O)N[C@]1(NN)[C@H](Cl)C[C@@H](NO)C[C@H]2O: 0.0

## C8H12F3NO4 (±0.3 kcal/mol)

- CCO[C@@]1(COC(F)(F)F)C[C@@H]([N+](=O)[O-])C1: 0.0
- CCO[C@@]1(COC(F)(F)F)C[C@H]([N+](=O)[O-])C1: 1.2

## C7H14N2O3 (±0.2 kcal/mol)

- CO[C@]1(CN)NCC[C@H]1C(=O)O: 0.0
- CO[C@]1(CN)NCC[C@@H]1C(=O)O: 0.1

## C8H13N5 (±0.6 kcal/mol)

- c1nc(CN[C@H]2C[C@H]3N[C@H]3C2)n[nH]1: 10.5
- C(=C/[C@H]1CCNC1)/Nc1nnc[nH]1: 5.6
- C(=N\c1nnc[nH]1)/C1CCNCC1: 0.0
- NN[C@H]1CCCc2ncnnc2C1: 20.4
- C=C(c1cc(CN)nnn1)N(C)C: 41.0
- c1c[nH]c(/N=N/C2NCCCN2)c1: 15.5

## C10H19NO2 (±0.2 kcal/mol)

- C1CC[C@H](CO[C@@H]2CCOC2)NC1: 3.9
- C1CC[C@H](CO[C@H]2CCOC2)NC1: 0.0

## C8H10S2 (±0.2 kcal/mol)

- C=C[C@H](C#CC)S/C=C/S: 1.7
- C=C[C@H](C#CC)S/C=C\S: 0.0

## C15H16N4O (±0.9 kcal/mol)

- C=C[C@H](Cc1cccnn1)Cc1cccnc1/C=N/O: 106.2
- CC(C)c1c(OCc2nc[nH]n2)ccc2ncccc12: 43.5
- N#Cc1cccc(C(=O)N2C[C@H](C#N)CCC[C@H]2N)c1: 33.7
- C=Cc1nc(CC(=O)C2CCCC2)nc2cnncc12: 66.2
- COc1c(C#Cc2nc[nH]n2)ccc2c1CCN(C)C2: 89.9
- NNc1cc(N)cc(/C=C(/C=N/O)c2ccccc2)c1: 91.4
- O=C(Nc1ccc2c(c1)CCCC2)Nc1ncccn1: 0.0
- O/N=C/C1(/N=C/c2ccc3cnncc3c2)CCCC1: 97.3